**Bond dissociation enthalpies (computed, gas phase, 298.15 K, ±0.5 kcal/mol)**

Oc1nc(C(F)(F)F)co1:

{"bond": "C-O", "radicals_formed": "[OH] + FC(F)(F)c1co[c]n1", "bond_dissociation_enthalpy_kcal_per_mol": 123.1}
{"bond": "C-C", "radicals_formed": "Oc1n[c]co1 + F[C](F)F", "bond_dissociation_enthalpy_kcal_per_mol": 115.4}
{"bond": "C-F", "radicals_formed": "Oc1nc([C](F)F)co1 + [F]", "bond_dissociation_enthalpy_kcal_per_mol": 120.5}
{"bond": "O-H", "radicals_formed": "[O]c1nc(C(F)(F)F)co1 + [H]", "bond_dissociation_enthalpy_kcal_per_mol": 81.8}
{"bond": "C-H", "radicals_formed": "Oc1nc(C(F)(F)F)[c]o1 + [H]", "bond_dissociation_enthalpy_kcal_per_mol": 123.6}

Oc1nc(Cc2ccccc2)co1:

{"bond": "C-O", "radicals_formed": "[OH] + [c]1nc(Cc2ccccc2)co1", "bond_dissociation_enthalpy_kcal_per_mol": 121.5}
{"bond": "C-C", "radicals_formed": "Oc1n[c]co1 + [CH2]c1ccccc1", "bond_dissociation_enthalpy_kcal_per_mol": 99.6}
{"bond": "C-C", "radicals_formed": "[CH2]c1coc(O)n1 + [c]1ccccc1", "bond_dissociation_enthalpy_kcal_per_mol": 91.2}
{"bond": "O-H", "radicals_formed": "[O]c1nc(Cc2ccccc2)co1 + [H]", "bond_dissociation_enthalpy_kcal_per_mol": 76.7}
{"bond": "C-H", "radicals_formed": "Oc1nc([CH]c2ccccc2)co1 + [H]", "bond_dissociation_enthalpy_kcal_per_mol": 81.4}
{"bond": "C-H", "radicals_formed": "Oc1nc(Cc2[c]cccc2)co1 + [H]", "bond_dissociation_enthalpy_kcal_per_mol": 112.8}
{"bond": "C-H", "radicals_formed": "Oc1nc(Cc2c[c]ccc2)co1 + [H]", "bond_dissociation_enthalpy_kcal_per_mol": 112.6}
{"bond": "C-H", "radicals_formed": "Oc1nc(Cc2cc[c]cc2)co1 + [H]", "bond_dissociation_enthalpy_kcal_per_mol": 112.9}
{"bond": "C-H", "radicals_formed": "Oc1nc(Cc2ccccc2)[c]o1 + [H]", "bond_dissociation_enthalpy_kcal_per_mol": 122.8}

Oc1nc(F)co1:

{"bond": "C-O", "radicals_formed": "[OH] + Fc1co[c]n1", "bond_dissociation_enthalpy_kcal_per_mol": 122.6}
{"bond": "C-F", "radicals_formed": "Oc1n[c]co1 + [F]", "bond_dissociation_enthalpy_kcal_per_mol": 129.6}
{"bond": "O-H", "radicals_formed": "[O]c1nc(F)co1 + [H]", "bond_dissociation_enthalpy_kcal_per_mol": 75.4}
{"bond": "C-H", "radicals_formed": "Oc1nc(F)[c]o1 + [H]", "bond_dissociation_enthalpy_kcal_per_mol": 124.4}